## Bracelet cut from gold, Au44, calculated

Root-mean-square spreads of the atoms along three axes (Å): as cut 5.6 × 4.5 × 1.2, relaxed 3.0 × 2.9 × 1.8

Energy released: 28.5 eV, error not measured


## Bridge cut from zinc sulfide, Zn18S18

Root-mean-square spreads of the atoms along three axes (Å): as cut 5.3 × 2.9 × 1.3, relaxed 3.1 × 2.7 × 1.5

Energy released: 34.8 eV, ±2%


## Starfish cut from copper, Cu36

Root-mean-square spreads of the atoms along three axes (Å): as cut 3.6 × 3.3 × 1.3, relaxed 2.2 × 2.0 × 1.7

Energy released: 20.7 eV, error not measured

As cut (Å):
Cu (-7.18, -0.00, 0.00); Cu (-5.36, -1.76, 0.02); Cu (-3.58, -0.00, -0.02); Cu (-1.80, -8.94, -0.01); Cu (-1.84, -5.39, -0.00); Cu (-1.79, -1.76, 0.00); Cu (-1.79, 0.04, -1.81); Cu (-1.80, 5.36, -0.03); Cu (-0.02, -7.20, -0.00); Cu (-0.03, -5.38, -1.80); Cu (-0.05, -3.60, -0.01); Cu (-0.04, -1.80, -1.79); Cu (-0.03, -1.81, 1.78); Cu (-0.01, 0.03, -3.55); Cu (-0.02, 0.03, -0.02); Cu (-0.02, 1.83, -1.80); Cu (-0.01, 1.77, 1.79); Cu (-0.01, 3.59, 0.01); Cu (1.80, -3.64, -1.79); Cu (1.79, -3.58, 1.78); Cu (1.78, -1.80, -3.57); Cu (1.78, -1.80, -0.02); Cu (1.79, -0.04, -1.77); Cu (1.80, -0.01, 1.82); Cu (1.78, 1.76, 0.03); Cu (3.62, -3.61, -0.00); Cu (3.60, -1.83, -1.80); Cu (3.60, -1.76, 1.81); Cu (3.59, -0.00, -0.03); Cu (5.40, -5.37, 0.02); Cu (5.39, -3.59, -1.80); Cu (5.41, 1.77, 0.01); Cu (7.16, -5.41, -1.79); Cu (7.21, 3.57, -0.01); Cu (8.99, -5.37, 0.01); Cu (9.00, 5.39, 0.02)

Relaxed (Å):
Cu (-2.93, -1.35, -0.49); Cu (-1.87, -3.12, 1.09); Cu (-1.73, -0.58, 1.42); Cu (-0.72, -4.57, -0.88); Cu (-2.26, -3.09, -1.98); Cu (-0.58, -2.07, -0.50); Cu (-1.44, -0.77, -2.44); Cu (-1.79, 0.82, -0.54); Cu (1.48, -5.73, -0.46); Cu (-0.06, -2.70, -2.99); Cu (0.52, -4.05, 1.12); Cu (1.27, -0.93, -1.71); Cu (0.06, -1.79, 2.32); Cu (0.66, -0.51, -3.91); Cu (0.42, 0.12, 0.27); Cu (-0.07, 1.17, -2.16); Cu (0.05, 0.92, 2.40); Cu (0.03, 2.42, 0.06); Cu (1.40, -3.58, -1.35); Cu (2.23, -2.96, 2.68); Cu (2.48, -2.35, -3.30); Cu (1.65, -2.00, 0.57); Cu (3.54, -0.10, -2.40); Cu (2.17, -0.42, 2.39); Cu (2.16, 1.82, 1.25); Cu (3.04, -4.09, 0.54); Cu (3.39, -2.19, -1.08); Cu (4.03, -1.90, 1.36); Cu (2.94, -0.07, -0.01); Cu (5.32, -3.28, -0.34); Cu (3.62, -4.39, -1.91); Cu (4.40, 0.56, 1.69); Cu (5.01, -2.25, -2.69); Cu (2.04, 1.73, -1.29); Cu (5.24, -0.72, -0.54); Cu (4.37, 1.69, -0.55)


## Wagon cut from table salt, Na25Cl25, heated, 1.5 ps at each temperature

| temperature (K) | bonds left from before heating | pieces | outcome |
| --- | --- | --- | --- |
| 300 | 100% | 1 | bends but holds |
| 700 | 96% | 1 | bends but holds |
| 1100 | 74% | 1 | rearranges |
| 1600 | 54% | 1 | loses its order and draws into a ball |
| 2200 | 32% | 1 | loses its order |